Calculated bonds broken and formed (gas phase, 298.15 K, bond dissociation enthalpies in kcal/mol, from a machine-learned potential, ±0.4 kcal/mol):

CS(=O)CN + OO → CS(=O)CNO + O
Broken: N-H in CS(=O)CN 100.6, O-O in OO 50.1
Formed: N-O in CS(=O)CNO 62.6, H-O in O 118.6
ΔH = 150.7 - 181.2 = -30.5 kcal/mol